Electron affinities of radicals, calculated (gas phase, 298.15 K, from a machine-learned potential, ±2 kJ/mol)

radical               anion                  electron affinity (kJ/mol)
[CH2]S(=O)(=O)CSCC#N  [CH2-]S(=O)(=O)CSCC#N  268
CS(=O)(=O)[CH]SCC#N   CS(=O)(=O)[CH-]SCC#N   273
CS(=O)(=O)CS[CH]C#N   CS(=O)(=O)CS[CH-]C#N   251